Tautomers, computed (isolated molecules, 298.15 K, ±2 kJ/mol)

tautomer A: tautomer B; ΔH (A to B) (kJ/mol); ΔG (A to B) (kJ/mol)
- c1cc(C2CCC2)n[nH]1: c1cc(C2CCC2)[nH]n1; 2; 1
- c1cc(C2CCC2)[nH]n1: c1cc(C2CCC2)n[nH]1; -2; -1
- c1cc(C2CO2)n[nH]1: c1cc(C2CO2)[nH]n1; 1; 2
- c1ccc(-c2cc(C3CC3)n[nH]2)cc1: c1ccc(-c2cc(C3CC3)[nH]n2)cc1; 0; 0
- c1ccc(Cc2ccn[nH]2)cc1: c1ccc(Cc2cc[nH]n2)cc1; -1; -1
- c1ccc(Oc2cc(C3CO3)[nH]n2)cc1: c1ccc(Oc2cc(C3CO3)n[nH]2)cc1; 4; 3